## Calculated conformers (gas phase, atoms numbered as in the SMILES, hydrogens last, ±0.1 kcal/mol)

### CCc1nnn(CN)c1[C@@H](C)[C@H](C)S

conformer: shape | relative energy (kcal/mol)
1: C1-C2-C3-N4 75°; N5-N6-C7-N8 99°; N6-C7-N8-H22 63°; N6-C9-C10-C11 117°; C9-C10-C12-C13 178° | 0.00
2: C1-C2-C3-N4 74°; N5-N6-C7-N8 110°; N6-C7-N8-H22 -73°; N6-C9-C10-C11 116°; C9-C10-C12-C13 178° | 0.54
3: C1-C2-C3-N4 -76°; N5-N6-C7-N8 96°; N6-C7-N8-H22 -59°; N6-C9-C10-C11 125°; C9-C10-C12-C13 175° | 1.75
4: C1-C2-C3-N4 76°; N5-N6-C7-N8 111°; N6-C7-N8-H22 170°; N6-C9-C10-C11 114°; C9-C10-C12-C13 176° | 1.98
5: C1-C2-C3-N4 82°; N5-N6-C7-N8 69°; N6-C7-N8-H22 64°; N6-C9-C10-C11 -50°; C9-C10-C12-C13 50° | 2.47

### COC(=O)C[C@@H](C)S(C)(=O)=O

1: C1-O2-C3-O4 1°; O2-C3-C5-C6 -167°; C3-C5-C6-C7 73°; C5-C6-S8-C9 175° | 0.00
2: C1-O2-C3-O4 -2°; O2-C3-C5-C6 166°; C3-C5-C6-C7 155°; C5-C6-S8-C9 62° | 0.42
3: C1-O2-C3-O4 1°; O2-C3-C5-C6 -169°; C3-C5-C6-C7 72°; C5-C6-S8-C9 -66° | 0.70
4: C1-O2-C3-O4 3°; O2-C3-C5-C6 146°; C3-C5-C6-C7 158°; C5-C6-S8-C9 161° | 0.78
5: C1-O2-C3-O4 1°; O2-C3-C5-C6 -158°; C3-C5-C6-C7 70°; C5-C6-S8-C9 70° | 0.87

### C[C@@H](F)C[C@H]1CO1

1: C1-C2-C4-C5 177°; C2-C4-C5-C6 -144° | 0.00
2: C1-C2-C4-C5 69°; C2-C4-C5-C6 -150° | 0.49
3: C1-C2-C4-C5 177°; C2-C4-C5-C6 92° | 0.73
4: C1-C2-C4-C5 -58°; C2-C4-C5-C6 97° | 1.26
5: C1-C2-C4-C5 66°; C2-C4-C5-C6 88° | 1.61

### CC/C=C/O

1: C1-C2-C3-C4 117°; C3-C4-O5-H13 0° | 0.00
2: C1-C2-C3-C4 0°; C3-C4-O5-H13 0° | 0.46
3: C1-C2-C3-C4 118°; C3-C4-O5-H13 179° | 1.19
4: C1-C2-C3-C4 0°; C3-C4-O5-H13 -177° | 1.64

### COc1ccc([C@@H](O)/C=C/C#N)cc1

1: C1-O2-C3-C4 180°; C5-C6-C7-O8 -64°; C6-C7-O8-H21 -43°; C6-C7-C9-C10 -119° | 0.00
2: C1-O2-C3-C4 -179°; C5-C6-C7-O8 -55°; C6-C7-O8-H21 -46°; C6-C7-C9-C10 -120° | 0.01
3: C1-O2-C3-C4 178°; C5-C6-C7-O8 118°; C6-C7-O8-H21 -43°; C6-C7-C9-C10 -120° | 0.07
4: C1-O2-C3-C4 -180°; C5-C6-C7-O8 137°; C6-C7-O8-H21 -55°; C6-C7-C9-C10 13° | 1.16

### COc1ccc([C@@H](O)/C=C\C#N)cc1

1: C1-O2-C3-C4 0°; C5-C6-C7-O8 142°; C6-C7-O8-H21 -54°; C6-C7-C9-C10 95° | 0.00
2: C1-O2-C3-C4 -1°; C5-C6-C7-O8 -36°; C6-C7-O8-H21 -55°; C6-C7-C9-C10 95° | 0.19
3: C1-O2-C3-C4 -1°; C5-C6-C7-O8 151°; C6-C7-O8-H21 -177°; C6-C7-C9-C10 112° | 0.73
4: C1-O2-C3-C4 0°; C5-C6-C7-O8 -28°; C6-C7-O8-H21 -177°; C6-C7-C9-C10 113° | 0.74